Geometry and vibrations (calculated, isolated molecules, Å, at the energy minimum)

**C[C@@H](CB(O)O)O/N=C/[C@H]1C[C@@H](F)[C@]2(CCO)CC[C@@H](N)O[C@@H]2C1, C15H28BFN2O5**

52
C[C@@H](CB(O)O)O/N=C/[C@H]1C[C@@H](F)[C@]2(CCO)CC[C@@H](N)O[C@@H]2C1 C15H28BFN2O5
C -1.9440 5.9114 0.7382
C -1.8649 4.5583 0.0668
C -1.0510 4.5758 -1.2208
B 0.4892 4.8917 -1.0517
O 1.1851 4.6174 0.0890
O 1.1611 5.4353 -2.1059
O -1.2599 3.6844 1.0472
N -1.3873 2.3546 0.6149
C -0.7812 1.5643 1.4077
C -0.7527 0.0938 1.1503
C -1.5948 -0.3333 -0.0460
C -1.5083 -1.8357 -0.1732
F -2.3367 -2.2601 -1.2163
C -0.0997 -2.3931 -0.4069
C 0.4105 -1.9680 -1.7916
C 1.7676 -2.5262 -2.1922
O 2.1538 -2.0690 -3.4795
C -0.1715 -3.9372 -0.2725
C 0.9748 -4.4907 0.5650
C 0.9818 -3.8480 1.9522
N 2.3412 -3.7869 2.4485
O 0.4492 -2.5315 1.9224
C 0.8077 -1.8580 0.7193
C 0.6954 -0.3628 0.9523
H -0.9475 6.2881 0.9685
H -2.4307 6.6207 0.0711
H -2.5150 5.8510 1.6624
H -2.8679 4.1723 -0.1212
H -1.1361 3.5953 -1.6988
H -1.5000 5.2864 -1.9173
H 0.5956 4.2325 0.7484
H 2.0947 5.5366 -1.9082
H -0.2513 1.9556 2.2756
H -1.1337 -0.4038 2.0490
H -1.2415 0.1573 -0.9533
H -2.6365 -0.0452 0.0902
H -1.9061 -2.2904 0.7366
H -0.3267 -2.2922 -2.5310
H 0.4684 -0.8809 -1.8643
H 1.7637 -3.6195 -2.1623
H 2.5533 -2.1812 -1.5225
H 1.4734 -2.3294 -4.1036
H -0.1819 -4.4025 -1.2582
H -1.1150 -4.2111 0.2027
H 1.9335 -4.2892 0.0831
H 0.8876 -5.5727 0.6691
H 0.3007 -4.3846 2.6183
H 2.8233 -4.6628 2.2953
H 2.3543 -3.5889 3.4396
H 1.8539 -2.0826 0.4999
H 1.3043 -0.1093 1.8211
H 1.1176 0.1637 0.0927

Vibrational wavenumbers, cm⁻¹: 12, 16, 34, 50, 55, 78, 87, 95, 106, 117, 135, 154, 170, 173, 187, 207, 218, 233, 245, 248, 274, 277, 292, 308, 325, 334, 369, 380, 391, 406, 433, 443, 450, 467, 482, 495, 518, 537, 568, 598, 607, 634, 646, 668, 723, 746, 750, 779, 782, 813, 852, 854, 865, 872, 883, 896, 931, 945, 957, 980, 985, 1006, 1024, 1033, 1035, 1044, 1048, 1064, 1069, 1072, 1082, 1094, 1099, 1107, 1112, 1126, 1142, 1151, 1158, 1181, 1191, 1206, 1223, 1231, 1248, 1269, 1274, 1277, 1284, 1294, 1303, 1325, 1346, 1349, 1350, 1352, 1372, 1378, 1381, 1384, 1385, 1400, 1406, 1409, 1416, 1418, 1422, 1426, 1432, 1440, 1440, 1455, 1477, 1495, 1497, 1503, 1506, 1507, 1510, 1529, 1650, 1687, 3018, 3021, 3022, 3034, 3035, 3038, 3044, 3046, 3046, 3052, 3054, 3059, 3066, 3084, 3085, 3090, 3092, 3097, 3099, 3108, 3116, 3125, 3136, 3511, 3603, 3748, 3838, 3852
Zero-point energy: 280.7 kcal/mol
Entropy at 298.15 K (vibrations below 60 cm^-1 counted as 60): 698.9 J/(mol K)
Rotational constants (GHz): 0.366, 0.107, 0.101

**C[C@@H](CB(O)O)O/N=C/[C@H]1C[C@@H](F)[C@]2(CCO)CC[C@H](N)O[C@H]2C1, C15H28BFN2O5**

52
C[C@@H](CB(O)O)O/N=C/[C@H]1C[C@@H](F)[C@]2(CCO)CC[C@H](N)O[C@H]2C1 C15H28BFN2O5
C -2.6815 -2.8332 -4.9643
C -2.8219 -1.7552 -3.9127
C -4.1371 -1.8273 -3.1488
B -4.3400 -3.1133 -2.2517
O -5.6117 -3.5076 -1.9597
O -3.3041 -3.8312 -1.7303
O -1.6962 -1.9455 -3.0241
N -1.5924 -0.8357 -2.1737
C -0.6420 -0.9901 -1.3403
C -0.3494 0.0819 -0.3449
C -0.5046 -0.4666 1.0801
C -0.1045 0.5749 2.1042
F -0.2584 0.0322 3.3802
C 1.3142 1.1063 1.9245
C 2.3852 0.0108 2.0754
C 2.7437 -0.4039 3.4958
O 3.6910 -1.4638 3.4861
C 1.5625 2.2863 2.8732
C 2.8753 2.9871 2.5325
C 2.9341 3.3957 1.0650
N 2.1412 4.5704 0.8294
O 2.6117 2.2778 0.2174
C 1.3570 1.6923 0.4988
C 1.0511 0.6634 -0.5699
H -1.7220 -2.7538 -5.4712
H -2.7589 -3.8245 -4.5182
H -3.4762 -2.7275 -5.7009
H -2.6980 -0.7711 -4.3670
H -4.2073 -0.9528 -2.4955
H -4.9637 -1.7370 -3.8562
H -5.6118 -4.2678 -1.3735
H -2.4637 -3.4432 -1.9999
H -0.0362 -1.8963 -1.3473
H -1.0850 0.8754 -0.5001
H 0.1081 -1.3603 1.2106
H -1.5403 -0.7581 1.2553
H -0.7990 1.4201 2.0505
H 3.2927 0.3601 1.5757
H 2.0816 -0.8929 1.5487
H 1.8746 -0.7886 4.0207
H 3.1325 0.4424 4.0678
H 4.4905 -1.1460 3.0622
H 0.7264 2.9870 2.7754
H 1.5609 1.9607 3.9123
H 3.7107 2.3162 2.7332
H 3.0119 3.8748 3.1483
H 3.9576 3.6281 0.7789
H 1.1925 4.4737 1.1609
H 2.1144 4.7949 -0.1553
H 0.5769 2.4676 0.4432
H 1.1028 1.1394 -1.5492
H 1.8049 -0.1263 -0.5516

Vibrational wavenumbers, cm⁻¹: 11, 19, 29, 47, 66, 73, 85, 103, 116, 123, 136, 157, 180, 189, 199, 217, 222, 237, 242, 265, 276, 300, 303, 315, 336, 340, 352, 381, 410, 420, 433, 434, 450, 463, 473, 485, 505, 524, 537, 590, 608, 622, 632, 653, 704, 743, 771, 776, 782, 804, 844, 854, 860, 864, 900, 914, 932, 949, 955, 975, 983, 989, 1012, 1030, 1038, 1040, 1053, 1057, 1070, 1073, 1090, 1091, 1104, 1107, 1116, 1132, 1144, 1162, 1170, 1183, 1187, 1202, 1217, 1224, 1244, 1263, 1271, 1275, 1277, 1295, 1304, 1333, 1339, 1342, 1351, 1366, 1368, 1373, 1383, 1388, 1392, 1394, 1397, 1402, 1416, 1418, 1423, 1426, 1429, 1437, 1441, 1455, 1484, 1494, 1498, 1507, 1510, 1510, 1519, 1532, 1664, 1688, 2946, 3013, 3021, 3029, 3036, 3039, 3042, 3046, 3052, 3055, 3059, 3062, 3086, 3096, 3097, 3098, 3100, 3101, 3109, 3112, 3126, 3135, 3142, 3525, 3616, 3757, 3838, 3850
Zero-point energy: 280.8 kcal/mol
Entropy at 298.15 K (vibrations below 60 cm^-1 counted as 60): 694.5 J/(mol K)
Rotational constants (GHz): 0.411, 0.093, 0.085

**CC(=O)Oc1cc(Br)cc(-c2ccccc2)c1, C14H11BrO2**

28
CC(=O)Oc1cc(Br)cc(-c2ccccc2)c1 C14H11BrO2
C 4.2190 1.4541 -2.1383
C 2.8816 1.4612 -1.4653
O 2.6210 1.9584 -0.4077
O 1.9718 0.8004 -2.2417
C 0.6747 0.6644 -1.7636
C -0.3435 1.0734 -2.6100
C -1.6512 0.8717 -2.1910
Br -3.0658 1.4264 -3.3116
C -1.9459 0.2882 -0.9695
C -0.9038 -0.1187 -0.1312
C -1.1957 -0.7417 1.1782
C -0.4124 -0.4416 2.2955
C -0.6837 -1.0279 3.5257
C -1.7393 -1.9239 3.6564
C -2.5246 -2.2284 2.5498
C -2.2558 -1.6402 1.3200
C 0.4165 0.0697 -0.5396
H 4.9146 2.0522 -1.5617
H 4.5777 0.4290 -2.2089
H 4.1279 1.8425 -3.1496
H -0.1145 1.5275 -3.5616
H -2.9742 0.1710 -0.6601
H 0.3952 0.2725 2.2041
H -0.0757 -0.7781 4.3837
H -1.9489 -2.3804 4.6131
H -3.3420 -2.9298 2.6412
H -2.8571 -1.8965 0.4581
H 1.2342 -0.2549 0.0855

Vibrational wavenumbers, cm⁻¹: 30, 48, 52, 60, 74, 88, 121, 172, 188, 243, 262, 272, 299, 345, 390, 413, 450, 530, 541, 548, 590, 608, 627, 638, 695, 710, 718, 775, 799, 860, 862, 887, 895, 910, 940, 959, 992, 1008, 1014, 1018, 1030, 1050, 1071, 1091, 1102, 1122, 1174, 1202, 1209, 1245, 1261, 1312, 1324, 1329, 1358, 1409, 1446, 1477, 1480, 1487, 1489, 1537, 1616, 1632, 1643, 1654, 1825, 3068, 3143, 3178, 3181, 3185, 3191, 3199, 3208, 3209, 3218, 3223
Zero-point energy: 133.3 kcal/mol
Entropy at 298.15 K (vibrations below 60 cm^-1 counted as 60): 535.3 J/(mol K)
Rotational constants (GHz): 0.331, 0.258, 0.150